Bond dissociation enthalpies (computed, gas phase, 298.15 K, ±2 kJ/mol)

**CC(C)(C)c1cscc1CO**

{"bond": "C-C", "radicals_formed": "methyl radical ([CH3]) + C[C](C)c1cscc1CO", "bond_dissociation_enthalpy_kj_per_mol": 317}
{"bond": "C-O", "radicals_formed": "[CH2]c1cscc1C(C)(C)C + hydroxyl radical ([OH])", "bond_dissociation_enthalpy_kj_per_mol": 340}
{"bond": "C-H", "radicals_formed": "CC(C)(C)c1cscc1[CH]O + hydrogen atom ([H])", "bond_dissociation_enthalpy_kj_per_mol": 351}
{"bond": "C-C", "radicals_formed": "CC(C)(C)c1[c]csc1 + [CH2]O", "bond_dissociation_enthalpy_kj_per_mol": 411}
{"bond": "C-C", "radicals_formed": "tert-butyl radical (C[C](C)C) + OCc1[c]csc1", "bond_dissociation_enthalpy_kj_per_mol": 419}
{"bond": "C-H", "radicals_formed": "[CH2]C(C)(C)c1cscc1CO + hydrogen atom ([H])", "bond_dissociation_enthalpy_kj_per_mol": 424}
{"bond": "O-H", "radicals_formed": "CC(C)(C)c1cscc1C[O] + hydrogen atom ([H])", "bond_dissociation_enthalpy_kj_per_mol": 440}
{"bond": "C-H", "radicals_formed": "CC(C)(C)c1[c]scc1CO + hydrogen atom ([H])", "bond_dissociation_enthalpy_kj_per_mol": 486}
{"bond": "C-H", "radicals_formed": "CC(C)(C)c1cs[c]c1CO + hydrogen atom ([H])", "bond_dissociation_enthalpy_kj_per_mol": 491}

**CC(C)(C)c1cscc1Cc1ccccc1**

{"bond": "C-C", "radicals_formed": "methyl radical ([CH3]) + C[C](C)c1cscc1Cc1ccccc1", "bond_dissociation_enthalpy_kj_per_mol": 320}
{"bond": "C-H", "radicals_formed": "CC(C)(C)c1cscc1[CH]c1ccccc1 + hydrogen atom ([H])", "bond_dissociation_enthalpy_kj_per_mol": 346}
{"bond": "C-C", "radicals_formed": "CC(C)(C)c1[c]csc1 + benzyl radical ([CH2]c1ccccc1)", "bond_dissociation_enthalpy_kj_per_mol": 377}
{"bond": "C-C", "radicals_formed": "[CH2]c1cscc1C(C)(C)C + phenyl radical ([c]1ccccc1)", "bond_dissociation_enthalpy_kj_per_mol": 380}
{"bond": "C-C", "radicals_formed": "tert-butyl radical (C[C](C)C) + [c]1cscc1Cc1ccccc1", "bond_dissociation_enthalpy_kj_per_mol": 416}
{"bond": "C-H", "radicals_formed": "[CH2]C(C)(C)c1cscc1Cc1ccccc1 + hydrogen atom ([H])", "bond_dissociation_enthalpy_kj_per_mol": 423}
{"bond": "C-H", "radicals_formed": "CC(C)(C)c1cscc1Cc1[c]cccc1 + hydrogen atom ([H])", "bond_dissociation_enthalpy_kj_per_mol": 470}
{"bond": "C-H", "radicals_formed": "CC(C)(C)c1cscc1Cc1c[c]ccc1 + hydrogen atom ([H])", "bond_dissociation_enthalpy_kj_per_mol": 470}
{"bond": "C-H", "radicals_formed": "CC(C)(C)c1cscc1Cc1cc[c]cc1 + hydrogen atom ([H])", "bond_dissociation_enthalpy_kj_per_mol": 472}
{"bond": "C-H", "radicals_formed": "CC(C)(C)c1[c]scc1Cc1ccccc1 + hydrogen atom ([H])", "bond_dissociation_enthalpy_kj_per_mol": 486}
{"bond": "C-H", "radicals_formed": "CC(C)(C)c1cs[c]c1Cc1ccccc1 + hydrogen atom ([H])", "bond_dissociation_enthalpy_kj_per_mol": 491}

**CC(C)(C)c1cscc1F**

{"bond": "C-C", "radicals_formed": "methyl radical ([CH3]) + C[C](C)c1cscc1F", "bond_dissociation_enthalpy_kj_per_mol": 327}
{"bond": "C-H", "radicals_formed": "[CH2]C(C)(C)c1cscc1F + hydrogen atom ([H])", "bond_dissociation_enthalpy_kj_per_mol": 430}
{"bond": "C-C", "radicals_formed": "tert-butyl radical (C[C](C)C) + Fc1[c]csc1", "bond_dissociation_enthalpy_kj_per_mol": 437}
{"bond": "C-H", "radicals_formed": "CC(C)(C)c1[c]scc1F + hydrogen atom ([H])", "bond_dissociation_enthalpy_kj_per_mol": 490}
{"bond": "C-H", "radicals_formed": "CC(C)(C)c1cs[c]c1F + hydrogen atom ([H])", "bond_dissociation_enthalpy_kj_per_mol": 501}
{"bond": "C-F", "radicals_formed": "CC(C)(C)c1[c]csc1 + fluorine atom ([F])", "bond_dissociation_enthalpy_kj_per_mol": 522}